## Computed conformers (isolated molecules, atoms numbered as in the SMILES, hydrogens last, ±0.1 kcal/mol)

### COCCSCB(O)O

conformer,shape,relative energy (kcal/mol)
1,C1-O2-C3-C4 179°; O2-C3-C4-S5 -71°; C3-C4-S5-C6 65°; C4-S5-C6-B7 -81°; S5-C6-B7-O8 -23°,0.00
2,C1-O2-C3-C4 179°; O2-C3-C4-S5 178°; C3-C4-S5-C6 -79°; C4-S5-C6-B7 -72°; S5-C6-B7-O8 163°,2.06
3,C1-O2-C3-C4 179°; O2-C3-C4-S5 57°; C3-C4-S5-C6 64°; C4-S5-C6-B7 -85°; S5-C6-B7-O8 0°; hydrogen bond O8-H···O2 2.15 Å,3.11
4,C1-O2-C3-C4 -175°; O2-C3-C4-S5 67°; C3-C4-S5-C6 67°; C4-S5-C6-B7 59°; S5-C6-B7-O8 -96°,7.32
5,C1-O2-C3-C4 81°; O2-C3-C4-S5 -179°; C3-C4-S5-C6 78°; C4-S5-C6-B7 177°; S5-C6-B7-O8 -168°,9.16

### C#C[C@H]1C=CCC[C@H]1[SiH3]

conformer,shape,relative energy (kcal/mol)
1,differs in other angles,0.00
2,differs in other angles,0.75

### C#C[C@H]1C=CCC[C@@H]1[SiH3]

conformer,shape,relative energy (kcal/mol)
1,differs in other angles,0.00
2,differs in other angles,0.64